Bonds broken and formed (computed, gas phase, 298.15 K, bond dissociation enthalpies in kJ/mol, machine-learned potential, ±2 kJ/mol)

CC(C)(C)CC(=C=O)c1ccc(F)cc1 + Br -> CC(C)(C)CBr + O=C=Cc1ccc(F)cc1; broken C-C in CC(C)(C)CC(=C=O)c1ccc(F)cc1 351, Br-H in Br 365; formed C-Br in CC(C)(C)CBr 303, C-H in O=C=Cc1ccc(F)cc1 400; ΔH 716 - 703 = 13 kJ/mol

CC(C)(C)CC=C=O + BrBr -> O=C=CCBr + CC(C)(C)Br; broken C-C in CC(C)(C)CC=C=O 318, Br-Br in BrBr 192; formed C-Br in O=C=CCBr 248, C-Br in CC(C)(C)Br 297; ΔH 510 - 545 = -35 kJ/mol

CC(C)=C=O + S -> CC(S)=C=O + C; broken C-C in CC(C)=C=O 373, S-H in S 380; formed C-S in CC(S)=C=O 314, C-H in C 438; ΔH 753 - 752 = 1 kJ/mol